Computed reaction thermochemistry (gas phase, 298.15 K, ±3 kJ/mol)

reaction: reaction enthalpy (kJ/mol) | ΔG (kJ/mol)
- C#Cc1ccc(C#N)nn1 + O = C#Cc1ccc(C(N)=O)nn1: -112 | -64
- C#Cc1ccc(C#N)nn1 + ClCl = C#Cc1cc(Cl)c(C#N)nn1 + Cl: -110 | -108
- C#Cc1ccc(C(=O)OC)nn1 + ClCl = C#Cc1cc(Cl)c(C(=O)OC)nn1 + Cl: -99 | -97
- C#Cc1ccc(C(=O)OC)nn1 + ClCl = C#Cc1nnc(C(=O)OC)cc1Cl + Cl: -113 | -111